**Bonds broken and formed (computed, gas phase, 298.15 K, bond dissociation enthalpies in kJ/mol, ±3 kJ/mol)**

CC(C)(C)CCc1cccc(C2CC2)c1 + N -> CC(C)(C)CCN + c1ccc(C2CC2)cc1; broken C-C in CC(C)(C)CCc1cccc(C2CC2)c1 427.5, N-H in N 448.6; formed C-N in CC(C)(C)CCN 353.1, C-H in c1ccc(C2CC2)cc1 470.3; ΔH 876.1 - 823.4 = 52.7 kJ/mol

CC(=O)CNCCc1ccccc1 + Br -> BrCNCCc1ccccc1 + CC=O; broken C-C in CC(=O)CNCCc1ccccc1 314.7, Br-H in Br 364.7; formed C-Br in BrCNCCc1ccccc1 286.8, C-H in CC=O 372.9; ΔH 679.4 - 659.7 = 19.7 kJ/mol

CCCC(=O)N(C)COC(F)(F)F + N -> CCCN + CN(C=O)COC(F)(F)F; broken C-C in CCCC(=O)N(C)COC(F)(F)F 362.5, N-H in N 448.6; formed C-N in CCCN 357.3, C-H in CN(C=O)COC(F)(F)F 396.6; ΔH 811.1 - 753.9 = 57.2 kJ/mol

CC(CCCc1ccccc1)C(F)(F)F + ClCl -> Clc1ccccc1 + CC(CCCCl)C(F)(F)F; broken C-C in CC(CCCc1ccccc1)C(F)(F)F 429.6, Cl-Cl in ClCl 242.0; formed C-Cl in Clc1ccccc1 405.4, C-Cl in CC(CCCCl)C(F)(F)F 353.3; ΔH 671.6 - 758.7 = -87.1 kJ/mol